**Enthalpies of isomers of C14H27NO3S (calculated, isolated molecules, 298.15 K, from a machine-learned potential, ±1.2 kJ/mol)**

{"isomer": "CCO[C@H]1CCC[C@@H]2C[C@H](C)C[C@H]2[C@H](S(N)(=O)=O)C1", "enthalpy_above_the_lowest_of_these_kj_per_mol": 0}
{"isomer": "CCO[C@H]1CCC[C@@H]2C[C@H](C)C[C@H]2[C@@H](S(N)(=O)=O)C1", "enthalpy_above_the_lowest_of_these_kj_per_mol": 5}
{"isomer": "CCO[C@H]1CCC[C@H]2C[C@@H](C)C[C@H]2[C@H](S(N)(=O)=O)C1", "enthalpy_above_the_lowest_of_these_kj_per_mol": 6}
{"isomer": "CCO[C@H]1CCC[C@H]2C[C@@H](C)C[C@@H]2[C@H](S(N)(=O)=O)C1", "enthalpy_above_the_lowest_of_these_kj_per_mol": 11}